Computed enthalpies of isomers (isolated molecules, 298.15 K, ±0.2 kcal/mol):

C6H8F2O3

| isomer | relative enthalpy (kcal/mol) |
| --- | --- |
| O=C(CC(F)F)[C@H](O)[C@@H]1CO1 | 0.8 |
| O=C(CC(F)F)[C@H](O)[C@H]1CO1 | 0.0 |

C7H9NO2

| isomer | relative enthalpy (kcal/mol) |
| --- | --- |
| N#C[C@H]1CC[C@H]1CC(=O)O | 0.0 |
| N#C[C@H]1CC[C@@H]1CC(=O)O | 0.5 |

C8H14O3S

| isomer | relative enthalpy (kcal/mol) |
| --- | --- |
| C=C(COC)CO/C=C\[S@](C)=O | 2.0 |
| C=C(COC)CO/C=C/[S@](C)=O | 0.0 |